Relaxed molecules: computed positions (Å); atoms in no particular order

Positions:
H1 -1.762 -4.522 -1.022
H2 2.697 0.868 1.624
H3 2.183 -0.492 3.585
C4 -1.240 -1.096 -0.555
H5 0.576 -0.491 0.282
C6 0.591 3.634 -0.901
H7 -1.627 -0.312 -2.510
H8 -0.358 -3.692 -0.139
C9 -0.787 -0.344 -1.813
C10 1.793 -0.708 2.587
C11 -0.750 3.299 -0.728
H12 1.728 0.658 -2.052
C13 -1.828 -2.424 -0.945
H14 1.175 1.189 2.111
C15 1.480 2.681 -1.382
H16 2.522 2.933 -1.523
C17 -0.398 -1.532 1.675
H18 -1.449 4.035 -0.358
C19 -0.308 1.052 -1.517
N20 -0.117 -1.230 0.352
C21 1.030 1.399 -1.686
H22 -2.762 -2.367 -1.496
C23 -1.286 -3.612 -0.688
C24 0.429 -1.321 2.713
H25 -2.237 1.768 -0.904
H26 -2.041 -0.501 -0.091
N27 1.770 0.473 1.712
H28 2.480 -1.425 2.127
H29 -1.358 -2.006 1.841
C30 -1.192 2.019 -1.037
H31 0.936 4.632 -0.665
H32 0.008 -0.922 -2.287
H33 0.102 -1.645 3.690

Bonds of each atom but hydrogen, with their lengths:
C4: C9 1.534, C13 1.504, N20 1.450, H26 1.100
C6: C11 1.393, C15 1.389, H31 1.082
C9: C4 1.534, H7 1.092, C19 1.505, H32 1.091
C10: H3 1.093, C24 1.501, N27 1.470, H28 1.094
C11: C6 1.393, H18 1.080, C30 1.389
C13: C4 1.504, H22 1.086, C23 1.331
C15: C6 1.389, H16 1.081, C21 1.392
C17: N20 1.386, C24 1.344, H29 1.083
C19: C9 1.505, C21 1.393, C30 1.395
N20: C4 1.450, H5 1.016, C17 1.386
C21: H12 1.082, C15 1.392, C19 1.393
C23: H1 1.080, H8 1.081, C13 1.331
C24: C10 1.501, C17 1.344, H33 1.080
N27: H2 1.011, C10 1.470, H14 1.013
C30: C11 1.389, C19 1.395, H25 1.083

Double bonds: C13=C23, C17=C24
Aromatic bonds: C6:C11, C6:C15, C11:C30, C15:C21, C19:C21, C19:C30

SMILES: C=C[C@H](Cc1ccccc1)N/C=C\CN

Atoms in the order of the SMILES: C23, C13, C4, C9, C19, C21, C15, C6, C11, C30, N20, C17, C24, C10, N27

---

Positions:
H1 2.252 1.002 1.828
S2 -2.212 0.681 1.581
C3 2.603 -3.308 0.304
C4 -0.703 2.378 -0.027
H5 -2.225 0.972 -2.001
C6 2.456 -1.026 1.180
H7 -3.911 -1.060 1.450
H8 0.349 0.047 -1.881
H9 1.152 -2.296 -1.686
C10 2.141 -1.955 0.187
H11 3.047 -1.331 2.031
C12 2.007 0.279 1.061
H13 -0.970 3.344 0.390
C14 -1.728 1.318 0.059
H15 -3.937 -0.865 -1.167
H16 1.422 2.816 0.276
C17 1.238 0.666 -0.036
C18 1.384 -1.571 -0.920
C19 -2.394 0.713 -0.968
C20 -3.320 -0.397 0.844
C21 -3.312 -0.275 -0.517
O22 0.012 2.460 -1.259
N23 2.977 -4.400 0.401
C24 0.933 -0.263 -1.029
C25 0.740 2.062 -0.100

Bonds of each atom but hydrogen, with their lengths:
S2: C14 1.719, C20 1.713
C3: C10 1.434, N23 1.158
C4: H13 1.086, C14 1.477, O22 1.427, C25 1.479
C6: C10 1.396, H11 1.080, C12 1.385
C10: C3 1.434, C6 1.396, C18 1.395
C12: H1 1.082, C6 1.385, C17 1.394
C14: S2 1.719, C4 1.477, C19 1.365
C17: C12 1.394, C24 1.394, C25 1.484
C18: H9 1.080, C10 1.395, C24 1.388
C19: H5 1.078, C14 1.365, C21 1.422
C20: S2 1.713, H7 1.075, C21 1.366
C21: H15 1.078, C19 1.422, C20 1.366
O22: C4 1.427, C25 1.425
N23: C3 1.158
C24: H8 1.078, C17 1.394, C18 1.388
C25: C4 1.479, H16 1.084, C17 1.484, O22 1.425

Triple bond: C3#N23
Aromatic bonds: S2:C14, S2:C20, C6:C10, C6:C12, C10:C18, C12:C17, C14:C19, C17:C24, C18:C24, C19:C21, C20:C21

SMILES: N#Cc1ccc([C@H]2O[C@H]2c2cccs2)cc1

Atoms in the order of the SMILES: N23, C3, C10, C6, C12, C17, C25, O22, C4, C14, C19, C21, C20, S2, C24, C18